## Reaction enthalpies from bond strengths, calculated (gas phase, 298.15 K, bond dissociation enthalpies in kJ/mol, machine-learned potential, ±3 kJ/mol)

CC(=O)Oc1cc(-c2ccccc2)no1 + S -> CC(=O)S + Oc1cc(-c2ccccc2)no1; broken C-O in CC(=O)Oc1cc(-c2ccccc2)no1 270, S-H in S 380; formed C-S in CC(=O)S 310, O-H in Oc1cc(-c2ccccc2)no1 325; ΔH 650 - 635 = 15 kJ/mol